Calculated tautomeric equilibria (gas phase, 298.15 K, ±2 kJ/mol):

tautomer A: tautomer B, ΔH (A to B) (kJ/mol), ΔG (A to B) (kJ/mol), B at equilibrium (%)
- CC(=O)ON1CCC(c2ccccc2)CC1=O: C=C(O)ON1CCC(c2ccccc2)C=C1O, 180, 181, <1
- CC(=O)ON1CCC(c2ccccc2)CC1=O: CC(=O)ON1CCC(c2ccccc2)C=C1O, 71, 71, <1
- CC(=O)ON1CCC(c2ccccc2)CC1=O: C=C(O)ON1CCC(c2ccccc2)CC1=O, 96, 97, <1
- CC(=O)NCOCO: CC(O)=NCOCO, 64, 64, <1
- CC(=O)NCOCO: C=C(O)NCOCO, 113, 110, <1
- CC(=O)Oc1ccc2ccccc2n1: C=C(O)Oc1ccc2ccccc2n1, 82, 87, <1
- NC(=O)c1ccoc1: N=C(O)c1ccoc1, 44, 46, <1
- CC(=O)Oc1cccc(C(=O)OC[N+](=O)[O-])c1: CC(=O)Oc1cccc(C(=O)OC=[N+]([O-])O)c1, 67, 64, <1
- CC(=O)Oc1cccc(C(=O)OC[N+](=O)[O-])c1: C=C(O)Oc1cccc(C(=O)OC[N+](=O)[O-])c1, 103, 106, <1
- CC(=O)Oc1cccc(C(=O)OC[N+](=O)[O-])c1: C=C(O)Oc1cccc(C(=O)OC=[N+]([O-])O)c1, 172, 172, <1
- NC(=O)C=CCc1ccccc1: N=C(O)C=CCc1ccccc1, 46, 51, <1
- COC(=O)CC(C)(C)Br: COC(O)=CC(C)(C)Br, 105, 105, <1
- COc1cccc2cc(C=O)[nH]c12: COc1cccc2c1=NC(C=O)C=2, 150, 148, <1
- COc1cccc2cc(C=O)[nH]c12: COc1cccc2c1=NC(=CO)C=2, 105, 106, <1